## Reaction thermochemistry, calculated (gas phase, 298.15 K, ±0.8 kcal/mol)

reaction	type	reaction enthalpy (kcal/mol)	Gibbs energy of reaction (kcal/mol)
CC(=O)OC1CCC(C(C)C)C1 + C ⇌ CC(=O)OC1CCC(C)C1 + CCC	exchange of groups with methane	4.2	2.3
CC(=O)OC1CCC(C(C)C)C1 + ClCl ⇌ CC(=O)OC1CCC(C(C)CCl)C1 + Cl	chlorination of a saturated carbon	-29.0	-28.1
CC(=O)OC1CCC(C(C)C)C1 + ClCl ⇌ CC(=O)OC1CCC(Cl)(C(C)C)C1 + Cl	chlorination of a saturated carbon	-33.3	-31.9
CC(=O)OC1CCC(C(C)C)C1 + C ⇌ CC + CCC1CCC(OC(C)=O)C1	exchange of groups with methane	4.2	3.1
CC(=O)OC1CCC(C(C)C)C1 + O ⇌ CC(=O)O + CC(C)C1CCC(O)C1	hydrolysis of the C(=O)-O bond	4.4	3.3
OCc1ccc(C(F)(F)F)cc1 + C ⇌ CO + Cc1ccc(C(F)(F)F)cc1	exchange of groups with methane	3.8	1.5
OCc1ccc(C(F)(F)F)cc1 + O[N+](=O)[O-] ⇌ O=[N+]([O-])c1cc(CO)ccc1C(F)(F)F + O	nitration of the aromatic ring with nitric acid	-22.2	-20.3
OCc1ccc(C(F)(F)F)cc1 + ClCl ⇌ OCc1ccc(C(F)(F)F)c(Cl)c1 + Cl	chlorination of the aromatic ring	-26.5	-25.6
OCc1ccc(C(F)(F)F)cc1 + ClCl ⇌ OC(Cl)c1ccc(C(F)(F)F)cc1 + Cl	chlorination of a saturated carbon	-33.0	-31.9
OCc1ccc(C(F)(F)F)cc1 + ClCl ⇌ OCc1ccc(C(F)(F)F)cc1Cl + Cl	chlorination of the aromatic ring	-29.5	-28.6
OCc1ccc(C(F)(F)F)cc1 ⇌ O=Cc1ccc(C(F)(F)F)cc1 + [H][H]	loss of hydrogen from the alcohol	14.6	6.4
OCc1ccc(C(F)(F)F)cc1 + O[N+](=O)[O-] ⇌ O=[N+]([O-])c1cc(C(F)(F)F)ccc1CO + O	nitration of the aromatic ring with nitric acid	-28.0	-25.5
OCc1ccc(C(F)(F)F)cc1 + C ⇌ Cc1ccc(CO)cc1 + FC(F)F	exchange of groups with methane	5.0	2.7